# Reaction thermochemistry (computed, isolated molecules, 298.15 K, from a machine-learned potential, ±0.7 kcal/mol)

reaction,heat of reaction (kcal/mol)
Cc1ccc(C=CCl)cc1 + O[N+](=O)[O-] -> Cc1ccc(C=CCl)cc1[N+](=O)[O-] + O,-28.3
Cc1ccc(C=CCl)cc1 + ClCl -> Cc1ccc(C=CCl)cc1Cl + Cl,-30.1
C#CC1CCCC1Br -> C#CC1=CCCC1 + Br,12.1
C#CC1CCCC1Br + [H][H] -> C=CC1CCCC1Br,-40.7
FC(F)(F)c1cncc(Cc2ccccc2)c1 + C -> Cc1ccccc1 + Cc1cncc(C(F)(F)F)c1,2.6
FC(F)(F)c1cncc(Cc2ccccc2)c1 + ClCl -> FC(F)(F)c1cncc(C(Cl)c2ccccc2)c1 + Cl,-27.1